Computed molecules in contact (isolated molecules, best geometry found, against the relaxed molecules far apart, machine-learned potential, ±0.1 kcal/mol):

pair: binding energy (kcal/mol); closest contact
C1=NCCO1 with Cc1ccccc1 (toluene): 4.3; N···H 2.72 Å
C=C=CCCC with c1cnc[nH]1: 4.9; C···H 2.51 Å
O=C[C@@H]1C=CC1 with C1CO1 (ethylene oxide): 5.7; O···H 2.55 Å
O=CC/C=C/Cl with CSC (dimethyl sulfide): 6.6; O···H 2.46 Å